# Heats of reaction (computed, gas phase, 298.15 K, ±0.02 eV)

reaction: heat of reaction (eV); ΔG (eV)
FC=CS + 1,3-butadiene, C=CC=C = FC1CC=CCC1S: -1.854; -1.205